Effects of one substituent (computed, gas phase, 298.15 K, ±3 kJ/mol)

Bond dissociation enthalpy:

substituent: molecule; product; bond dissociation enthalpy (kJ/mol)
4-nitrophenyl: CN(CCC#N)C(=O)Cc1ccc([N+](=O)[O-])cc1; [CH3] + N#CCC[N]C(=O)Cc1ccc([N+](=O)[O-])cc1; 383
2-oxopropyl: CC(=O)CCC(=O)N(C)CCC#N; CC(=O)CCC(=O)[N]CCC#N + [CH3]; 378
4-methylphenyl: Cc1ccc(CC(=O)N(C)CCC#N)cc1; Cc1ccc(CC(=O)[N]CCC#N)cc1 + [CH3]; 377
cyclopropyl: CN(CCC#N)C(=O)CC1CC1; [CH3] + N#CCC[N]C(=O)CC1CC1; 374
H: CC(=O)N(C)CCC#N; CC(=O)[N]CCC#N + [CH3]; 382
acetoxy: CC(=O)OCC(=O)N(C)CCC#N; CC(=O)OCC(=O)[N]CCC#N + [CH3]; 373

Deprotonation enthalpy:

substituent: molecule; product; deprotonation enthalpy (kJ/mol)
mercapto: CC(=O)CC(=O)Nc1cccc(S)c1; CC(=O)CC(=O)[N-]c1cccc(S)c1; 1419
formyl: CC(=O)CC(=O)Nc1cccc(C=O)c1; CC(=O)CC(=O)[N-]c1cccc(C=O)c1; 1405
nitro: CC(=O)CC(=O)Nc1cccc([N+](=O)[O-])c1; CC(=O)CC(=O)[N-]c1cccc([N+](=O)[O-])c1; 1392
isopropyl: CC(=O)CC(=O)Nc1cccc(C(C)C)c1; CC(=O)CC(=O)[N-]c1cccc(C(C)C)c1; 1433
vinyl: C=Cc1cccc(NC(=O)CC(C)=O)c1; C=Cc1cccc([N-]C(=O)CC(C)=O)c1; 1427
bromo: CC(=O)CC(=O)Nc1cccc(Br)c1; CC(=O)CC(=O)[N-]c1cccc(Br)c1; 1411
ethyl: CCc1cccc(NC(=O)CC(C)=O)c1; CCc1cccc([N-]C(=O)CC(C)=O)c1; 1435
hydroxymethyl: CC(=O)CC(=O)Nc1cccc(CO)c1; CC(=O)CC(=O)[N-]c1cccc(CO)c1; 1422
hydroxy: CC(=O)CC(=O)Nc1cccc(O)c1; CC(=O)CC(=O)[N-]c1cccc(O)c1; 1425
carboxy: CC(=O)CC(=O)Nc1cccc(C(=O)O)c1; CC(=O)CC(=O)[N-]c1cccc(C(=O)O)c1; 1415
chloro: CC(=O)CC(=O)Nc1cccc(Cl)c1; CC(=O)CC(=O)[N-]c1cccc(Cl)c1; 1413
tert-butyl: CC(=O)CC(=O)Nc1cccc(C(C)(C)C)c1; CC(=O)CC(=O)[N-]c1cccc(C(C)(C)C)c1; 1431
ethynyl: C#Cc1cccc(NC(=O)CC(C)=O)c1; C#Cc1cccc([N-]C(=O)CC(C)=O)c1; 1424
dimethylamino: CC(=O)CC(=O)Nc1cccc(N(C)C)c1; CC(=O)CC(=O)[N-]c1cccc(N(C)C)c1; 1437
acetamido: CC(=O)CC(=O)Nc1cccc(NC(C)=O)c1; CC(=O)CC(=O)[N-]c1cccc(NC(C)=O)c1; 1416
fluoro: CC(=O)CC(=O)Nc1cccc(F)c1; CC(=O)CC(=O)[N-]c1cccc(F)c1; 1418
methyl: CC(=O)CC(=O)Nc1cccc(C)c1; CC(=O)CC(=O)[N-]c1cccc(C)c1; 1435
acetyl: CC(=O)CC(=O)Nc1cccc(C(C)=O)c1; CC(=O)CC(=O)[N-]c1cccc(C(C)=O)c1; 1412
methylsulfonyl: CC(=O)CC(=O)Nc1cccc(S(C)(=O)=O)c1; CC(=O)CC(=O)[N-]c1cccc(S(C)(=O)=O)c1; 1394
methoxycarbonyl: COC(=O)c1cccc(NC(=O)CC(C)=O)c1; COC(=O)c1cccc([N-]C(=O)CC(C)=O)c1; 1421
aminomethyl: CC(=O)CC(=O)Nc1cccc(CN)c1; CC(=O)CC(=O)[N-]c1cccc(CN)c1; 1428
amino: CC(=O)CC(=O)Nc1cccc(N)c1; CC(=O)CC(=O)[N-]c1cccc(N)c1; 1438
acetoxy: CC(=O)CC(=O)Nc1cccc(OC(C)=O)c1; CC(=O)CC(=O)[N-]c1cccc(OC(C)=O)c1; 1424
methoxy: COc1cccc(NC(=O)CC(C)=O)c1; COc1cccc([N-]C(=O)CC(C)=O)c1; 1434
trifluoromethyl: CC(=O)CC(=O)Nc1cccc(C(F)(F)F)c1; CC(=O)CC(=O)[N-]c1cccc(C(F)(F)F)c1; 1405
H: CC(=O)CC(=O)Nc1ccccc1; CC(=O)CC(=O)[N-]c1ccccc1; 1438
cyano: CC(=O)CC(=O)Nc1cccc(C#N)c1; CC(=O)CC(=O)[N-]c1cccc(C#N)c1; 1394
methylthio: CSc1cccc(NC(=O)CC(C)=O)c1; CSc1cccc([N-]C(=O)CC(C)=O)c1; 1422
carbamoyl: CC(=O)CC(=O)Nc1cccc(C(N)=O)c1; CC(=O)CC(=O)[N-]c1cccc(C(N)=O)c1; 1407
cyclopropyl: CC(=O)CC(=O)Nc1cccc(C2CC2)c1; CC(=O)CC(=O)[N-]c1cccc(C2CC2)c1; 1440